**Calculated heats of reaction (gas phase, 298.15 K, from a machine-learned potential, ±0.7 kcal/mol)**

reaction: type, ΔH (kcal/mol)
CSCN(C)C(=O)CS + hydrogen peroxide (OO) -> CN(CS(C)=O)C(=O)CS + water (O): oxidation of the sulfur atom with hydrogen peroxide, -52.5
CSCN(C)C(=O)CS + methane (C) -> methanethiol (CS) + CSCN(C)C(C)=O: exchange of groups with methane, 2.0
CSCN(C)C(=O)Cc1ccccc1 + nitric acid (O[N+](=O)[O-]) -> CSCN(C)C(=O)Cc1cccc([N+](=O)[O-])c1 + water (O): nitration of the aromatic ring with nitric acid, -30.4
CSCN(C)C(=O)Cc1ccccc1 + hydrogen peroxide (OO) -> CN(CS(C)=O)C(=O)Cc1ccccc1 + water (O): oxidation of the sulfur atom with hydrogen peroxide, -52.1